Heats of reaction (calculated, isolated molecules, 298.15 K, ±0.6 kcal/mol)

reaction: type, reaction enthalpy (kcal/mol), ΔG (kcal/mol)
COC(=O)C=CCCl + C ⇌ C=CCCl + COC(C)=O: exchange of groups with methane, 4.7, 2.0
Cc1ccc(C2=CCCC2)cc1 + O ⇌ Cc1ccc(C2(O)CCCC2)cc1: addition of water to the C=C bond, -5.9, 5.4